## Enthalpies of homolysis (calculated, isolated molecules, 298.15 K, some bonds left out, machine-learned potential, ±0.5 kcal/mol)

### CC(=O)Nc1cccc(C=CCC(N)=O)c1

{"bond": "C-C", "radicals_formed": "CC(=O)Nc1c[c]ccc1 + [CH]=CCC(N)=O", "enthalpy_of_homolysis_kcal_per_mol": 120.1}
{"bond": "N-H", "radicals_formed": "CC(=O)Nc1cccc(C=CCC([NH])=O)c1 + [H] (hydrogen atom)", "enthalpy_of_homolysis_kcal_per_mol": 115.4}
{"bond": "C-H", "radicals_formed": "CC(=O)Nc1cc[c]c(C=CCC(N)=O)c1 + [H] (hydrogen atom)", "enthalpy_of_homolysis_kcal_per_mol": 113.6}
{"bond": "C-H", "radicals_formed": "CC(=O)Nc1[c]ccc(C=CCC(N)=O)c1 + [H] (hydrogen atom)", "enthalpy_of_homolysis_kcal_per_mol": 113.5}
{"bond": "C-N", "radicals_formed": "CC([NH])=O + NC(=O)CC=Cc1c[c]ccc1", "enthalpy_of_homolysis_kcal_per_mol": 112.3}
{"bond": "C-H", "radicals_formed": "CC(=O)Nc1[c]c(C=CCC(N)=O)ccc1 + [H] (hydrogen atom)", "enthalpy_of_homolysis_kcal_per_mol": 110.8}
{"bond": "C-N", "radicals_formed": "CC(=O)Nc1cccc(C=CC[C]=O)c1 + [NH2] (amino radical)", "enthalpy_of_homolysis_kcal_per_mol": 101.6}
{"bond": "C-C", "radicals_formed": "[CH]=Cc1cccc(NC(C)=O)c1 + [CH2]C(N)=O", "enthalpy_of_homolysis_kcal_per_mol": 100.6}
{"bond": "C-H", "radicals_formed": "[CH2]C(=O)Nc1cccc(C=CCC(N)=O)c1 + [H] (hydrogen atom)", "enthalpy_of_homolysis_kcal_per_mol": 98.0}
{"bond": "N-H", "radicals_formed": "CC(=O)[N]c1cccc(C=CCC(N)=O)c1 + [H] (hydrogen atom)", "enthalpy_of_homolysis_kcal_per_mol": 96.3}
{"bond": "C-C", "radicals_formed": "[CH3] (methyl radical) + NC(=O)CC=Cc1cccc(N[C]=O)c1", "enthalpy_of_homolysis_kcal_per_mol": 89.8}
{"bond": "C-N", "radicals_formed": "C[C]=O (acetyl radical) + [NH]c1cccc(C=CCC(N)=O)c1", "enthalpy_of_homolysis_kcal_per_mol": 85.7}
{"bond": "C-H", "radicals_formed": "CC(=O)Nc1cccc(C=C[CH]C(N)=O)c1 + [H] (hydrogen atom)", "enthalpy_of_homolysis_kcal_per_mol": 80.9}
{"bond": "C-C", "radicals_formed": "[CH2]C=Cc1cccc(NC(C)=O)c1 + N[C]=O", "enthalpy_of_homolysis_kcal_per_mol": 70.9}

### COOC(=O)CC(=O)O

{"bond": "O-H", "radicals_formed": "COOC(=O)CC([O])=O + [H] (hydrogen atom)", "enthalpy_of_homolysis_kcal_per_mol": 111.0}
{"bond": "C-O", "radicals_formed": "COOC(=O)C[C]=O + [OH] (hydroxyl radical)", "enthalpy_of_homolysis_kcal_per_mol": 109.4}
{"bond": "C-H", "radicals_formed": "COOC(=O)[CH]C(=O)O + [H] (hydrogen atom)", "enthalpy_of_homolysis_kcal_per_mol": 94.1}
{"bond": "C-C", "radicals_formed": "[CH2]C(=O)OOC + O=[C]O", "enthalpy_of_homolysis_kcal_per_mol": 86.7}
{"bond": "C-O", "radicals_formed": "CO[O] + O=[C]CC(=O)O", "enthalpy_of_homolysis_kcal_per_mol": 78.1}
{"bond": "C-O", "radicals_formed": "[CH3] (methyl radical) + [O]OC(=O)CC(=O)O", "enthalpy_of_homolysis_kcal_per_mol": 75.3}
{"bond": "O-O", "radicals_formed": "C[O] (methoxy radical) + [O]C(=O)CC(=O)O", "enthalpy_of_homolysis_kcal_per_mol": 38.4}

### CC(=O)c1cncc(C(=O)O)c1

{"bond": "C-H", "radicals_formed": "CC(=O)c1[c]c(C(=O)O)cnc1 + [H] (hydrogen atom)", "enthalpy_of_homolysis_kcal_per_mol": 112.8}
{"bond": "O-H", "radicals_formed": "CC(=O)c1cncc(C([O])=O)c1 + [H] (hydrogen atom)", "enthalpy_of_homolysis_kcal_per_mol": 110.7}
{"bond": "C-O", "radicals_formed": "CC(=O)c1cncc([C]=O)c1 + [OH] (hydroxyl radical)", "enthalpy_of_homolysis_kcal_per_mol": 110.0}
{"bond": "C-H", "radicals_formed": "CC(=O)c1cn[c]c(C(=O)O)c1 + [H] (hydrogen atom)", "enthalpy_of_homolysis_kcal_per_mol": 108.6}
{"bond": "C-H", "radicals_formed": "CC(=O)c1[c]ncc(C(=O)O)c1 + [H] (hydrogen atom)", "enthalpy_of_homolysis_kcal_per_mol": 106.6}
{"bond": "C-C", "radicals_formed": "CC(=O)c1c[c]cnc1 + O=[C]O", "enthalpy_of_homolysis_kcal_per_mol": 105.8}
{"bond": "C-C", "radicals_formed": "C[C]=O (acetyl radical) + O=C(O)c1c[c]cnc1", "enthalpy_of_homolysis_kcal_per_mol": 97.5}
{"bond": "C-H", "radicals_formed": "[CH2]C(=O)c1cncc(C(=O)O)c1 + [H] (hydrogen atom)", "enthalpy_of_homolysis_kcal_per_mol": 96.5}
{"bond": "C-C", "radicals_formed": "[CH3] (methyl radical) + O=[C]c1cncc(C(=O)O)c1", "enthalpy_of_homolysis_kcal_per_mol": 86.0}

### CC(=O)OCC(N)C[N+](=O)[O-]

{"bond": "N-H", "radicals_formed": "CC(=O)OCC([NH])C[N+](=O)[O-] + [H] (hydrogen atom)", "enthalpy_of_homolysis_kcal_per_mol": 101.5}
{"bond": "C-O", "radicals_formed": "C[C]=O (acetyl radical) + NC(C[O])C[N+](=O)[O-]", "enthalpy_of_homolysis_kcal_per_mol": 99.8}
{"bond": "C-H", "radicals_formed": "CC(=O)O[CH]C(N)C[N+](=O)[O-] + [H] (hydrogen atom)", "enthalpy_of_homolysis_kcal_per_mol": 98.7}
{"bond": "C-H", "radicals_formed": "[CH2]C(=O)OCC(N)C[N+](=O)[O-] + [H] (hydrogen atom)", "enthalpy_of_homolysis_kcal_per_mol": 98.2}
{"bond": "C-H", "radicals_formed": "CC(=O)OCC(N)[CH][N+](=O)[O-] + [H] (hydrogen atom)", "enthalpy_of_homolysis_kcal_per_mol": 98.0}
{"bond": "C-C", "radicals_formed": "[CH3] (methyl radical) + NC(CO[C]=O)C[N+](=O)[O-]", "enthalpy_of_homolysis_kcal_per_mol": 95.1}
{"bond": "C-O", "radicals_formed": "CC([O])=O + [CH2]C(N)C[N+](=O)[O-]", "enthalpy_of_homolysis_kcal_per_mol": 89.8}
{"bond": "C-N", "radicals_formed": "CC(=O)OC[CH]C[N+](=O)[O-] + [NH2] (amino radical)", "enthalpy_of_homolysis_kcal_per_mol": 87.0}
{"bond": "C-H", "radicals_formed": "CC(=O)OC[C](N)C[N+](=O)[O-] + [H] (hydrogen atom)", "enthalpy_of_homolysis_kcal_per_mol": 85.8}
{"bond": "C-C", "radicals_formed": "CC(=O)OC[CH]N + [CH2][N+](=O)[O-]", "enthalpy_of_homolysis_kcal_per_mol": 80.6}
{"bond": "C-C", "radicals_formed": "[CH2]OC(C)=O + N[CH]C[N+](=O)[O-]", "enthalpy_of_homolysis_kcal_per_mol": 79.5}
{"bond": "C-N", "radicals_formed": "[CH2]C(N)COC(C)=O + O=[N+][O-]", "enthalpy_of_homolysis_kcal_per_mol": 61.6}

### C=CC1NCCc2cc(S(N)(=O)=O)ccc21

{"bond": "C-H", "radicals_formed": "C=CC1NCCc2cc(S(N)(=O)=O)[c]cc21 + [H] (hydrogen atom)", "enthalpy_of_homolysis_kcal_per_mol": 114.5}
{"bond": "C-H", "radicals_formed": "C=CC1NCCc2[c]c(S(N)(=O)=O)ccc21 + [H] (hydrogen atom)", "enthalpy_of_homolysis_kcal_per_mol": 114.1}
{"bond": "C-H", "radicals_formed": "C=CC1NCCc2cc(S(N)(=O)=O)c[c]c21 + [H] (hydrogen atom)", "enthalpy_of_homolysis_kcal_per_mol": 113.1}
{"bond": "C-H", "radicals_formed": "[CH]=CC1NCCc2cc(S(N)(=O)=O)ccc21 + [H] (hydrogen atom)", "enthalpy_of_homolysis_kcal_per_mol": 111.4}
{"bond": "C-H", "radicals_formed": "C=[C]C1NCCc2cc(S(N)(=O)=O)ccc21 + [H] (hydrogen atom)", "enthalpy_of_homolysis_kcal_per_mol": 109.0}
{"bond": "N-H", "radicals_formed": "C=CC1NCCc2cc(S([NH])(=O)=O)ccc21 + [H] (hydrogen atom)", "enthalpy_of_homolysis_kcal_per_mol": 105.6}
{"bond": "N-H", "radicals_formed": "C=CC1[N]CCc2cc(S(N)(=O)=O)ccc21 + [H] (hydrogen atom)", "enthalpy_of_homolysis_kcal_per_mol": 96.5}
{"bond": "C-H", "radicals_formed": "C=CC1N[CH]Cc2cc(S(N)(=O)=O)ccc21 + [H] (hydrogen atom)", "enthalpy_of_homolysis_kcal_per_mol": 92.8}
{"bond": "C-H", "radicals_formed": "C=CC1NC[CH]c2cc(S(N)(=O)=O)ccc21 + [H] (hydrogen atom)", "enthalpy_of_homolysis_kcal_per_mol": 87.9}
{"bond": "C-S", "radicals_formed": "C=CC1NCCc2c[c]ccc21 + N[S](=O)=O", "enthalpy_of_homolysis_kcal_per_mol": 85.4}
{"bond": "C-C", "radicals_formed": "[CH]=C (vinyl radical) + NS(=O)(=O)c1ccc2c(c1)CCN[CH]2", "enthalpy_of_homolysis_kcal_per_mol": 78.1}
{"bond": "N-S", "radicals_formed": "C=CC1NCCc2cc([S](=O)=O)ccc21 + [NH2] (amino radical)", "enthalpy_of_homolysis_kcal_per_mol": 76.0}
{"bond": "C-H", "radicals_formed": "C=C[C]1NCCc2cc(S(N)(=O)=O)ccc21 + [H] (hydrogen atom)", "enthalpy_of_homolysis_kcal_per_mol": 69.4}

### CS(=O)(=O)C1CC(=O)N(C=O)C1

{"bond": "C-H", "radicals_formed": "[CH2]S(=O)(=O)C1CC(=O)N(C=O)C1 + [H] (hydrogen atom)", "enthalpy_of_homolysis_kcal_per_mol": 104.7}
{"bond": "C-N", "radicals_formed": "CS(=O)(=O)C1C[N]C(=O)C1 + [CH]=O (formyl radical)", "enthalpy_of_homolysis_kcal_per_mol": 100.1}
{"bond": "C-H", "radicals_formed": "CS(=O)(=O)[C]1CC(=O)N(C=O)C1 + [H] (hydrogen atom)", "enthalpy_of_homolysis_kcal_per_mol": 98.2}
{"bond": "C-H", "radicals_formed": "CS(=O)(=O)C1CC(=O)N([C]=O)C1 + [H] (hydrogen atom)", "enthalpy_of_homolysis_kcal_per_mol": 97.7}
{"bond": "C-H", "radicals_formed": "CS(=O)(=O)C1[CH]C(=O)N(C=O)C1 + [H] (hydrogen atom)", "enthalpy_of_homolysis_kcal_per_mol": 94.0}
{"bond": "C-H", "radicals_formed": "CS(=O)(=O)C1[CH]N(C=O)C(=O)C1 + [H] (hydrogen atom)", "enthalpy_of_homolysis_kcal_per_mol": 93.4}
{"bond": "C-S", "radicals_formed": "[CH3] (methyl radical) + O=CN1CC([S](=O)=O)CC1=O", "enthalpy_of_homolysis_kcal_per_mol": 72.8}
{"bond": "C-S", "radicals_formed": "C[S](=O)=O + O=CN1C[CH]CC1=O", "enthalpy_of_homolysis_kcal_per_mol": 68.0}

### NC1CCC(O)C(C(F)(F)F)C1

{"bond": "C-F", "radicals_formed": "NC1CCC(O)C([C](F)F)C1 + [F] (fluorine atom)", "enthalpy_of_homolysis_kcal_per_mol": 127.6}
{"bond": "O-H", "radicals_formed": "NC1CCC([O])C(C(F)(F)F)C1 + [H] (hydrogen atom)", "enthalpy_of_homolysis_kcal_per_mol": 107.1}
{"bond": "N-H", "radicals_formed": "[NH]C1CCC(O)C(C(F)(F)F)C1 + [H] (hydrogen atom)", "enthalpy_of_homolysis_kcal_per_mol": 101.4}
{"bond": "C-C", "radicals_formed": "NC1C[CH]C(O)CC1 + F[C](F)F", "enthalpy_of_homolysis_kcal_per_mol": 100.9}
{"bond": "C-H", "radicals_formed": "NC1[CH]C(C(F)(F)F)C(O)CC1 + [H] (hydrogen atom)", "enthalpy_of_homolysis_kcal_per_mol": 100.7}
{"bond": "C-H", "radicals_formed": "NC1[CH]CC(O)C(C(F)(F)F)C1 + [H] (hydrogen atom)", "enthalpy_of_homolysis_kcal_per_mol": 100.5}
{"bond": "C-H", "radicals_formed": "NC1C[CH]C(O)C(C(F)(F)F)C1 + [H] (hydrogen atom)", "enthalpy_of_homolysis_kcal_per_mol": 100.4}
{"bond": "C-H", "radicals_formed": "NC1CCC(O)[C](C(F)(F)F)C1 + [H] (hydrogen atom)", "enthalpy_of_homolysis_kcal_per_mol": 100.2}
{"bond": "C-O", "radicals_formed": "NC1CC[CH]C(C(F)(F)F)C1 + [OH] (hydroxyl radical)", "enthalpy_of_homolysis_kcal_per_mol": 95.9}
{"bond": "C-H", "radicals_formed": "NC1CC[C](O)C(C(F)(F)F)C1 + [H] (hydrogen atom)", "enthalpy_of_homolysis_kcal_per_mol": 95.3}
{"bond": "C-H", "radicals_formed": "N[C]1CCC(O)C(C(F)(F)F)C1 + [H] (hydrogen atom)", "enthalpy_of_homolysis_kcal_per_mol": 91.7}
{"bond": "C-N", "radicals_formed": "[NH2] (amino radical) + OC1CC[CH]CC1C(F)(F)F", "enthalpy_of_homolysis_kcal_per_mol": 87.1}

### COP(=O)(OC)OCC(N)=O

{"bond": "N-H", "radicals_formed": "COP(=O)(OC)OCC([NH])=O + [H] (hydrogen atom)", "enthalpy_of_homolysis_kcal_per_mol": 114.8}
{"bond": "O-P", "radicals_formed": "C[O] (methoxy radical) + CO[P](=O)OCC(N)=O", "enthalpy_of_homolysis_kcal_per_mol": 114.2}
{"bond": "O-P", "radicals_formed": "CO[P](=O)OC + NC(=O)C[O]", "enthalpy_of_homolysis_kcal_per_mol": 112.9}
{"bond": "C-N", "radicals_formed": "COP(=O)(OC)OC[C]=O + [NH2] (amino radical)", "enthalpy_of_homolysis_kcal_per_mol": 102.2}
{"bond": "C-H", "radicals_formed": "[CH2]OP(=O)(OC)OCC(N)=O + [H] (hydrogen atom)", "enthalpy_of_homolysis_kcal_per_mol": 100.4}
{"bond": "C-H", "radicals_formed": "COP(=O)(OC)O[CH]C(N)=O + [H] (hydrogen atom)", "enthalpy_of_homolysis_kcal_per_mol": 94.5}
{"bond": "C-O", "radicals_formed": "[CH3] (methyl radical) + COP([O])(=O)OCC(N)=O", "enthalpy_of_homolysis_kcal_per_mol": 93.3}
{"bond": "C-O", "radicals_formed": "COP([O])(=O)OC + [CH2]C(N)=O", "enthalpy_of_homolysis_kcal_per_mol": 89.5}
{"bond": "C-C", "radicals_formed": "[CH2]OP(=O)(OC)OC + N[C]=O", "enthalpy_of_homolysis_kcal_per_mol": 88.6}